Heats of reaction (computed, isolated molecules, 298.15 K, ±0.7 kcal/mol)

reaction: type | heat of reaction (kcal/mol) | Gibbs energy of reaction (kcal/mol) | log10 K
COC(=O)C(C)(C)CC(C)(O)O → COC(=O)C(C)(C)CC(C)=O + water, O: reverse of the hydration of the carbonyl group | 4.6 | -8.4 | 6.1